Vibrations (computed, gas phase, harmonic):

**CCOB(O)[C@@]1(C(C)C)CCCC[C@H]1CNc1cn[nH]n1, C14H27BN4O2**

Harmonic vibrations (cm^-1): 17, 29, 38, 57, 69, 94, 109, 119, 146, 151, 180, 185, 188, 211, 232, 237, 249, 259, 300, 310, 331, 346, 356, 379, 406, 420, 444, 452, 456, 464, 501, 511, 526, 553, 627, 627, 670, 701, 708, 730, 774, 805, 812, 819, 839, 856, 867, 896, 909, 926, 931, 958, 975, 983, 989, 1001, 1020, 1024, 1052, 1062, 1082, 1094, 1115, 1126, 1131, 1140, 1172, 1173, 1184, 1198, 1200, 1207, 1211, 1220, 1252, 1277, 1287, 1302, 1311, 1316, 1324, 1343, 1356, 1362, 1363, 1370, 1376, 1386, 1395, 1398, 1404, 1406, 1411, 1421, 1428, 1445, 1492, 1493, 1496, 1498, 1498, 1503, 1507, 1509, 1515, 1518, 1523, 1527, 1529, 1533, 1614, 2983, 2998, 3027, 3029, 3030, 3032, 3038, 3042, 3043, 3046, 3052, 3052, 3068, 3075, 3086, 3096, 3102, 3104, 3105, 3112, 3120, 3134, 3136, 3281, 3569, 3693, 3889
Zero-point energy: 1111 kJ/mol
Entropy at 298.15 K (vibrations below 60 cm^-1 counted as 60): 632.8 J/(mol K)
Rotational constants (GHz): 0.402, 0.254, 0.184

**CCOB(O)[C@@H]1CCC[C@@H]1S(=O)(=O)c1ccno1, C10H16BNO5S**

Harmonic vibrations (cm^-1): 16, 31, 37, 43, 67, 74, 100, 124, 145, 175, 191, 215, 231, 264, 274, 280, 338, 343, 363, 418, 431, 485, 532, 589, 604, 629, 635, 668, 684, 717, 767, 791, 811, 833, 863, 892, 911, 912, 915, 924, 931, 947, 980, 992, 1034, 1034, 1059, 1069, 1098, 1119, 1134, 1146, 1158, 1187, 1188, 1199, 1217, 1235, 1260, 1268, 1290, 1307, 1317, 1333, 1345, 1356, 1357, 1372, 1391, 1395, 1423, 1458, 1483, 1492, 1494, 1496, 1507, 1515, 1530, 1604, 3027, 3044, 3047, 3052, 3062, 3068, 3078, 3096, 3115, 3123, 3127, 3134, 3134, 3258, 3296, 3793
Zero-point energy: 715 kJ/mol
Entropy at 298.15 K (vibrations below 60 cm^-1 counted as 60): 573.8 J/(mol K)
Rotational constants (GHz): 0.841, 0.226, 0.207